Calculated electron affinities of radicals (isolated molecules, 298.15 K, machine-learned potential, ±0.6 kcal/mol)

radical: anion, electron affinity (kcal/mol)
- [O]Cc1ncccc1C1CC1: [O-]Cc1ncccc1C1CC1, 49.7
- [NH]c1ccc(C(=O)CCC=O)cc1: [NH-]c1ccc(C(=O)CCC=O)cc1, 58.1
- Nc1ccc(C(=O)[CH]CC=O)cc1: Nc1ccc(C(=O)[CH-]CC=O)cc1, 52.3
- Nc1ccc(C(=O)C[CH]C=O)cc1: Nc1ccc(C(=O)C[CH-]C=O)cc1, 52.8
- CS[C]1CC(NC(C)=O)OC1=O: CS[C-]1CC(NC(C)=O)OC1=O, 47.3
- CSC1CC([N]C(C)=O)OC1=O: CSC1CC([N-]C(C)=O)OC1=O, 78.1
- [CH2]C(=O)NC1CC(SC)C(=O)O1: [CH2-]C(=O)NC1CC(SC)C(=O)O1, 46.8
- O=C([CH]C(F)(F)F)Nc1cccc(C(=O)O)c1: O=C([CH-]C(F)(F)F)Nc1cccc(C(=O)O)c1, 68.8
- O=C(CC(F)(F)F)[N]c1cccc(C(=O)O)c1: O=C(CC(F)(F)F)[N-]c1cccc(C(=O)O)c1, 77.6
- [O]C(=O)c1cccc(NC(=O)CC(F)(F)F)c1: O=C(CC(F)(F)F)Nc1cccc(C(=O)[O-])c1, 88.7
- C=CC[CH]C(=O)CC(C)C: C=CC[CH-]C(=O)CC(C)C, 44.7
- C=CCCC(=O)[CH]C(C)C: C=CCCC(=O)[CH-]C(C)C, 43.9